# Acidities, calculated (isolated molecules, 298.15 K, from a machine-learned potential, ±2 kJ/mol)

## CSc1ccc(S)s1

ion formed	atom	deprotonation enthalpy (kJ/mol)
CSc1ccc([S-])s1	S	1383

## C[Si](C)(C)c1ccc(N)s1

ion formed	atom	deprotonation enthalpy (kJ/mol)
C[Si](C)(C)c1ccc([NH-])s1	N	1486